# Proton affinities (calculated, isolated molecules, 298.15 K, ±2 kJ/mol)

## COCC(F)CCC(=O)O

| ion formed | atom | proton affinity (kJ/mol) |
| --- | --- | --- |
| COCC(F)CCC(O)=[OH+] | O | 884.4 |
| C[OH+]CC(F)CCC(=O)O | O | 877.5 |

## COCC(F)Cc1ccco1

| ion formed | atom | proton affinity (kJ/mol) |
| --- | --- | --- |
| C[OH+]CC(F)Cc1ccco1 | O | 848.3 |

## COCCC(F)c1ccc(OC)cc1

| ion formed | atom | proton affinity (kJ/mol) |
| --- | --- | --- |
| COc1ccc(C(F)CC[OH+]C)cc1 | O | 858.5 |
| COCCC(F)c1ccc([OH+]C)cc1 | O | 788.2 |

## COc1ccc(C(C)F)cc1

| ion formed | atom | proton affinity (kJ/mol) |
| --- | --- | --- |
| C[OH+]c1ccc(C(C)F)cc1 | O | 783.4 |

## COc1ccc(C(F)CC=O)cc1

| ion formed | atom | proton affinity (kJ/mol) |
| --- | --- | --- |
| COc1ccc(C(F)CC=[OH+])cc1 | O | 817.6 |
| C[OH+]c1ccc(C(F)CC=O)cc1 | O | 784.8 |

## COc1ccc(C(F)CCO)cc1

| ion formed | atom | proton affinity (kJ/mol) |
| --- | --- | --- |
| COc1ccc(C(F)CC[OH2+])cc1 | O | 829.3 |
| C[OH+]c1ccc(C(F)CCO)cc1 | O | 788.9 |